Computed electron affinities of radicals (isolated molecules, 298.15 K, ±0.018 eV)

| radical | anion | electron affinity (eV) |
| --- | --- | --- |
| NCCSC[O] | NCCSC[O-] | 2.716 |
| NCCSC[S] | NCCSC[S-] | 2.443 |